## Conformers of C1=C[C@@H](Oc2ccccc2)[C@@H](c2cccs2)CC1, calculated (isolated molecules, atoms numbered as in the SMILES, hydrogens last, ±0.1 kcal/mol)

| conformer | shape | ΔE (kcal/mol) |
| --- | --- | --- |
| 1 | C2-C3-O4-C5 -129°; C3-O4-C5-C6 156°; C3-C11-C12-C13 -100° | 0.00 |
| 2 | C2-C3-O4-C5 -130°; C3-O4-C5-C6 157°; C3-C11-C12-C13 78° | 0.00 |
| 3 | C2-C3-O4-C5 -86°; C3-O4-C5-C6 8°; C3-C11-C12-C13 72° | 0.67 |
| 4 | C2-C3-O4-C5 -171°; C3-O4-C5-C6 -163°; C3-C11-C12-C13 35° | 1.11 |
| 5 | C2-C3-O4-C5 -85°; C3-O4-C5-C6 10°; C3-C11-C12-C13 20° | 1.35 |